Acidities, computed (isolated molecules, 298.15 K, from a machine-learned potential, ±2 kJ/mol)

CC(=O)C1CCCC(c2ccccc2)N1

ion formed	atom	deprotonation enthalpy (kJ/mol)
[CH2-]C(=O)C1CCCC(c2ccccc2)N1	C	1508.2
CC(=O)[C-]1CCCC(c2ccccc2)N1	C	1508.9
CC(=O)C1CCCC(c2ccccc2)[N-]1	N	1555.9

CC(=O)NC1CCCC(N)O1

ion formed	atom	deprotonation enthalpy (kJ/mol)
CC(=O)[N-]C1CCCC(N)O1	N	1478.6
[CH2-]C(=O)NC1CCCC(N)O1	C	1564.0

CC(=O)C(N)(O)Cc1ccc(F)cc1

ion formed	atom	deprotonation enthalpy (kJ/mol)
[CH2-]C(=O)C(N)(O)Cc1ccc(F)cc1	C	1468.1
CC(=O)C(N)([O-])Cc1ccc(F)cc1	O	1483.8
CC(=O)C([NH-])(O)Cc1ccc(F)cc1	N	1556.6

Cc1ccc2nc(Cl)[nH]c2c1

ion formed	atom	deprotonation enthalpy (kJ/mol)
Cc1ccc2nc(Cl)[n-]c2c1	N	1392.2

CSc1ncccc1C(N)=O

ion formed	atom	deprotonation enthalpy (kJ/mol)
CSc1ncccc1C([NH-])=O	N	1464.0

CC(=O)CC(C)(Oc1ccccc1N)c1nnc[nH]1

ion formed	atom	deprotonation enthalpy (kJ/mol)
CC(=O)CC(C)(Oc1ccccc1N)c1nnc[n-]1	N	1358.1
CC(=O)[CH-]C(C)(Oc1ccccc1N)c1nnc[nH]1	C	1392.3

O=NOCC(=O)NCCc1ccccc1

ion formed	atom	deprotonation enthalpy (kJ/mol)
O=NOCC(=O)[N-]CCc1ccccc1	N	1463.9
O=NO[CH-]C(=O)NCCc1ccccc1	C	1515.0